Computed geometry (gas phase, Å, at the energy minimum)

**O=C(COc1ccccc1)[C@H](O)c1ccco1, C13H12O4**

Rotational constants (GHz): 0.897, 0.299, 0.262

29
O=C(COc1ccccc1)[C@H](O)c1ccco1 C13H12O4
H -4.32 -0.10 -0.96
C -0.10 -1.53 0.91
C 0.75 -1.46 -0.36
C -2.45 0.26 0.01
C 2.89 0.03 -0.43
C -1.32 2.29 -0.63
H 0.31 -0.71 -1.02
H -4.25 1.98 -2.31
H -2.31 3.51 -2.08
C 3.97 -1.11 1.15
O -0.29 0.91 0.94
H -2.51 -0.66 0.58
O -0.55 -2.59 1.28
H 2.62 0.75 -1.18
C -2.35 2.60 -1.50
O 0.74 -2.71 -1.00
H 4.61 -1.57 1.88
C 2.11 -1.00 0.00
H 0.34 -3.33 -0.37
C -1.37 1.12 0.12
O 2.76 -1.70 0.97
C -0.30 -0.27 1.72
H 4.96 0.60 0.25
C -3.49 0.58 -0.87
H -0.46 2.95 -0.52
H 0.55 -0.18 2.40
C 4.11 -0.04 0.32
C -3.44 1.74 -1.63
H -1.21 -0.36 2.31

**O=C(CS)[C@H](O)B(O)O, C3H7BO4S**

Rotational constants (GHz): 1.765, 1.034, 0.752

16
O=C(CS)[C@H](O)B(O)O C3H7BO4S
H 2.23 1.14 0.65
H 1.12 -1.12 -0.09
O 0.75 1.08 1.95
H -1.55 -0.01 -2.42
O 0.56 1.19 -2.30
O 2.15 0.67 -0.19
O -1.14 -0.29 -1.60
S -1.15 -2.16 1.29
H 1.42 1.50 -1.98
H -1.29 -0.17 2.58
C 0.24 0.28 1.19
H -1.37 -2.12 -0.03
H -1.87 0.10 0.93
C -1.08 -0.36 1.53
C 0.93 -0.04 -0.11
B 0.06 0.31 -1.41

**O=C(CS)[C@H](O)Cc1ccccc1, C10H12O2S**

Rotational constants (GHz): 1.088, 0.472, 0.453

25
O=C(CS)[C@H](O)Cc1ccccc1 C10H12O2S
H 1.03 -3.71 -1.55
H -1.10 -1.69 1.58
H 1.56 0.25 0.64
H -2.22 1.08 -0.65
C 1.66 1.27 0.27
S 2.47 2.19 1.61
H 2.45 3.38 1.00
C 0.46 -2.86 -1.20
O 0.15 2.65 -0.93
H -2.55 0.28 0.89
C -0.01 -2.81 0.11
C -1.03 -0.66 -0.30
H -0.77 0.11 -2.29
H -1.40 2.47 1.10
C -0.56 -0.71 -1.62
H 2.27 1.29 -0.63
C -0.75 -1.72 0.55
H 0.53 -1.83 -3.09
H 0.18 1.52 2.56
C -0.85 1.54 0.92
C -1.76 0.56 0.19
C 0.18 -1.81 -2.06
H 0.20 -3.63 0.79
C 0.32 1.89 -0.01
O -0.45 0.94 2.13

**O=C(C[N+](=O)[O-])[C@H](O)Cl, C3H4ClNO4**

Rotational constants (GHz): 2.302, 0.854, 0.772

13
O=C(C[N+](=O)[O-])[C@H](O)Cl C3H4ClNO4
O 3.05 -0.61 0.02
H -2.48 0.49 1.03
O -2.10 1.30 0.66
C -1.08 0.94 -0.15
O 1.67 0.67 1.11
Cl -1.60 0.69 -1.89
H -0.33 1.72 -0.19
N 1.94 -0.22 0.31
H 0.87 -0.60 -1.44
H 0.92 -1.95 -0.27
C -0.51 -0.42 0.23
C 0.79 -0.88 -0.39
O -1.14 -1.14 0.97

**O=C(C[SiH3])[C@H](O)[C@H]1CO1, C5H10O3Si**

Rotational constants (GHz): 1.883, 0.926, 0.719

19
O=C(C[SiH3])[C@H](O)[C@H]1CO1 C5H10O3Si
O -1.81 -1.46 -0.45
O -2.20 1.00 0.28
Si 1.04 -2.24 1.33
H 0.48 3.53 -1.35
H 0.10 -3.32 1.67
C -0.78 -0.85 -0.25
O 1.19 1.56 -0.95
C 0.57 -1.48 -0.33
H 2.41 -2.78 1.23
C -0.24 1.48 -0.97
H 1.33 -0.74 -0.59
H 0.48 3.02 0.42
H 0.55 -2.28 -1.07
H -2.72 0.22 0.06
C -0.86 0.63 0.11
C 0.43 2.73 -0.62
H 1.00 -1.20 2.37
H -0.29 0.79 1.04
H -0.68 1.38 -1.95

**O=C(C[SiH3])[C@H](O)[C@@H]1CO1, C5H10O3Si**

Rotational constants (GHz): 1.913, 0.946, 0.778

19
O=C(C[SiH3])[C@H](O)[C@@H]1CO1 C5H10O3Si
H -2.15 0.60 -0.74
O -1.22 -1.14 -1.55
Si 1.07 -1.04 2.38
C -0.32 -0.36 1.30
C 0.69 0.41 -0.95
H 0.57 -2.22 3.11
H 1.41 -0.42 -0.85
H 1.13 2.25 -0.90
H -0.72 -1.18 0.70
O 1.33 1.52 -1.50
H -0.05 -0.05 -2.94
O 0.18 1.91 0.79
C 0.16 0.75 0.44
C -0.40 -0.03 -1.92
H -2.50 0.27 -2.51
H -1.10 0.02 1.97
H 1.52 -0.01 3.32
C -1.82 0.16 -1.67
H 2.20 -1.44 1.52